Computed reaction enthalpies from bond strengths (gas phase, 298.15 K, bond dissociation enthalpies in kcal/mol, from a machine-learned potential, ±0.5 kcal/mol)

O=C(NCF)NCS + N -> NCS + NC(=O)NCF: ΔH 4.2 kcal/mol
  broken: C-N in O=C(NCF)NCS 87.3, N-H in N 107.2
  formed: C-N in NCS 81.1, N-H in NC(=O)NCF 109.2